Bonds broken and formed (calculated, gas phase, 298.15 K, bond dissociation enthalpies in kcal/mol, machine-learned potential, ±0.5 kcal/mol):

N#Cc1ccccc1C#N + [H][H] (hydrogen) → C#N (hydrogen cyanide) + N#Cc1ccccc1 (benzonitrile); broken C-C in N#Cc1ccccc1C#N 131.5, H-H in [H][H] (hydrogen) 104.1; formed C-H in C#N (hydrogen cyanide) 126.3, C-H in N#Cc1ccccc1 (benzonitrile) 114.5; ΔH 235.6 - 240.8 = -5.2 kcal/mol

N#Cc1ccccc1C(F)(F)F + C (methane) → Cc1ccccc1C(F)(F)F + C#N (hydrogen cyanide); broken C-C in N#Cc1ccccc1C(F)(F)F 131.1, C-H in C (methane) 104.7; formed C-C in Cc1ccccc1C(F)(F)F 104.1, C-H in C#N (hydrogen cyanide) 126.3; ΔH 235.8 - 230.4 = 5.4 kcal/mol